**Bonds broken and formed, calculated (isolated molecules, 298.15 K, bond dissociation enthalpies in kJ/mol, machine-learned potential, ±1.9 kJ/mol)**

C#CC(C)CCF + hydrogen sulfide, S → FCCS + ethylacetylene, C#CCC
Broken: C-C in C#CC(C)CCF 330.2, S-H in hydrogen sulfide, S 380.5
Formed: C-S in FCCS 315.5, C-H in ethylacetylene, C#CCC 371.1
ΔH = 710.7 - 686.6 = 24.1 kJ/mol